Geometry and vibrations, computed (isolated molecules, Å, at the energy minimum):

CC(=O)Cc1nc2nc(N)cnc2nc1C(C)=O, C11H11N5O2:

Frequencies (harmonic, cm-1): 23, 52, 53, 66, 104, 137, 141, 146, 168, 172, 270, 292, 306, 322, 330, 335, 363, 421, 448, 466, 482, 505, 524, 528, 561, 591, 620, 626, 662, 684, 738, 758, 809, 846, 847, 875, 883, 927, 962, 992, 995, 1044, 1051, 1080, 1136, 1184, 1198, 1213, 1258, 1282, 1347, 1363, 1372, 1383, 1397, 1406, 1445, 1462, 1464, 1474, 1475, 1486, 1489, 1508, 1582, 1592, 1629, 1668, 1748, 1777, 3044, 3059, 3060, 3116, 3120, 3135, 3150, 3164, 3172, 3601, 3730
Zero-point energy: 573.6 kJ/mol
Entropy at 298.15 K (vibrations below 60 cm^-1 counted as 60): 540.2 J/(mol K)
Rotational constants (GHz): 0.898, 0.262, 0.216

29
CC(=O)Cc1nc2nc(N)cnc2nc1C(C)=O
H -3.4839 -0.2689 -0.7690
C -0.1293 1.8972 -0.3344
O -0.8641 -2.2664 1.7100
O -1.3667 -2.4320 -1.3889
H 0.1454 5.1260 -0.0944
C -1.6580 -1.2605 -1.2456
C 0.5614 -0.6846 -0.0667
H 3.3166 4.3364 1.4909
C 0.9304 -2.1200 0.1414
C -3.0017 -0.7190 -1.6356
H -0.6128 -4.7888 1.7456
C -0.0708 -2.8591 1.0143
H -2.8892 0.0722 -2.3738
N 1.9979 2.4218 0.6905
H 1.8985 -2.1426 0.6454
N 1.4218 0.2071 0.3783
C 1.6515 3.6785 0.5609
N -1.0026 0.9869 -0.7924
H 1.0323 -4.6988 1.0539
N 2.5325 4.6435 0.9432
C 1.0986 1.5119 0.2411
C 0.3909 4.0725 -0.0135
H 2.1931 5.5711 1.1128
H -0.3674 -4.6767 -0.0141
C 0.0013 -4.3577 0.9615
C -0.6688 -0.2824 -0.6775
H -3.6029 -1.5327 -2.0275
N -0.4783 3.2140 -0.4508
H 1.0240 -2.6487 -0.8056

CC(C)CCCC=O, C7H14O:

Frequencies (harmonic, cm-1): 40, 85, 101, 124, 177, 221, 234, 259, 302, 385, 435, 445, 674, 705, 770, 837, 909, 914, 931, 969, 978, 1029, 1078, 1083, 1165, 1168, 1204, 1229, 1271, 1303, 1333, 1342, 1376, 1391, 1408, 1414, 1420, 1424, 1459, 1484, 1496, 1502, 1507, 1512, 1519, 1781, 2917, 2999, 3012, 3014, 3025, 3028, 3040, 3046, 3050, 3096, 3099, 3102, 3110, 3118
Zero-point energy: 520.7 kJ/mol
Entropy at 298.15 K (vibrations below 60 cm^-1 counted as 60): 411.1 J/(mol K)
Rotational constants (GHz): 5.024, 0.767, 0.699

22
CC(C)CCCC=O
C 1.1501 0.6989 -1.9865
H 0.6826 -2.2669 2.1144
C 0.7128 1.2650 -3.3066
H 1.8041 1.4409 -1.5160
H -0.7493 -1.8478 3.0579
H -2.0778 0.7600 0.7535
H -0.6200 1.1839 -0.8981
C -1.5488 0.3273 1.6012
H 1.7993 -0.1568 -2.2026
H -2.2947 -0.0544 2.2984
C -0.5920 -0.7802 1.1755
H -1.0019 1.1283 2.1035
H 1.5299 1.5614 -3.9898
H -0.6260 -0.4236 -1.5726
C 0.0216 -1.4481 2.3994
C 0.0073 0.3089 -1.0676
H 1.0839 0.5025 0.7873
H -1.1637 -1.5337 0.6237
O -0.4385 1.4021 -3.6430
H 0.6084 -0.7272 2.9724
H 1.2045 -1.0795 0.0435
C 0.5080 -0.2610 0.2521